## Bond strengths of N#Cn1nnnc1[N+](=O)[O-], calculated (isolated molecules, 298.15 K, ±0.5 kcal/mol)

| bond | radicals formed | bond dissociation enthalpy (kcal/mol) |
| --- | --- | --- |
| C-N | [C]#N + O=[N+]([O-])C1=NN=N[N]1 | 106.4 |
| C-N | N#Cn1[c]nnn1 + O=[N+][O-] | 64.4 |